# Bond strengths (computed, gas phase, 298.15 K, some bonds left out, ±0.02 eV)

## NC(=O)C1CC(NO)OCO1

bond  radicals formed                                 bond dissociation enthalpy (eV)
N-O   [NH]C1CC(C(N)=O)OCO1 + hydroxyl radical ([OH])  2.721
C-N   NC(=O)C1C[CH]OCO1 + [NH]O                       3.101
O-H   NC(=O)C1CC(N[O])OCO1 + hydrogen atom ([H])      3.363
N-H   NC(=O)C1CC([N]O)OCO1 + hydrogen atom ([H])      3.634
C-C   N[C]=O + ONC1C[CH]OCO1                          3.706
C-H   NC(=O)[C]1CC(NO)OCO1 + hydrogen atom ([H])      3.936
C-H   NC(=O)C1C[C](NO)OCO1 + hydrogen atom ([H])      4.043
C-H   NC(=O)C1CC(NO)O[CH]O1 + hydrogen atom ([H])     4.173
C-N   amino radical ([NH2]) + O=[C]C1CC(NO)OCO1       4.459
N-H   [NH]C(=O)C1CC(NO)OCO1 + hydrogen atom ([H])     5.044

## Sc1ccccc1C1CC1

bond  radicals formed                            bond dissociation enthalpy (eV)
S-H   [S]c1ccccc1C1CC1 + hydrogen atom ([H])     3.494
C-S   sulfanyl radical ([SH]) + [c]1ccccc1C1CC1  3.793
C-H   Sc1ccccc1[C]1CC1 + hydrogen atom ([H])     4.227
C-H   Sc1ccccc1C1[CH]C1 + hydrogen atom ([H])    4.716
C-H   Sc1ccc[c]c1C1CC1 + hydrogen atom ([H])     4.868
C-H   Sc1[c]cccc1C1CC1 + hydrogen atom ([H])     4.877
C-H   Sc1c[c]ccc1C1CC1 + hydrogen atom ([H])     4.890
C-C   Sc1[c]cccc1 + [CH]1CC1                     4.903
C-H   Sc1cc[c]cc1C1CC1 + hydrogen atom ([H])     4.906

## CC(C)(C)c1ccccc1[N+](=O)[O-]

bond  radicals formed                                         bond dissociation enthalpy (eV)
C-N   CC(C)(C)c1[c]cccc1 + O=[N+][O-]                         2.842
C-C   methyl radical ([CH3]) + C[C](C)c1ccccc1[N+](=O)[O-]    3.206
C-C   tert-butyl radical (C[C](C)C) + O=[N+]([O-])c1[c]cccc1  4.093
C-H   [CH2]C(C)(C)c1ccccc1[N+](=O)[O-] + hydrogen atom ([H])  4.432
C-H   CC(C)(C)c1[c]cccc1[N+](=O)[O-] + hydrogen atom ([H])    4.794
C-H   CC(C)(C)c1c[c]ccc1[N+](=O)[O-] + hydrogen atom ([H])    4.901
C-H   CC(C)(C)c1cc[c]cc1[N+](=O)[O-] + hydrogen atom ([H])    4.936
C-H   CC(C)(C)c1ccc[c]c1[N+](=O)[O-] + hydrogen atom ([H])    4.971

## CN=C(CCC(C)=O)S(C)(=O)=O

bond  radicals formed                                     bond dissociation enthalpy (eV)
C-S   CN=[C]CCC(C)=O + C[S](=O)=O                         2.930
C-S   CN=C(CCC(C)=O)[S](=O)=O + methyl radical ([CH3])    3.071
C-N   methyl radical ([CH3]) + CC(=O)CCC(=[N])S(C)(=O)=O  3.271
C-C   [CH2]C(=NC)S(C)(=O)=O + [CH2]C(C)=O                 3.378
C-C   [CH2]CC(=NC)S(C)(=O)=O + acetyl radical (C[C]=O)    3.757
C-C   CN=C(CC[C]=O)S(C)(=O)=O + methyl radical ([CH3])    3.791
C-H   [CH2]N=C(CCC(C)=O)S(C)(=O)=O + hydrogen atom ([H])  3.832
C-H   CN=C([CH]CC(C)=O)S(C)(=O)=O + hydrogen atom ([H])   3.940
C-C   CN=[C]S(C)(=O)=O + [CH2]CC(C)=O                     3.991
C-H   CN=C(C[CH]C(C)=O)S(C)(=O)=O + hydrogen atom ([H])   4.045
C-H   [CH2]C(=O)CCC(=NC)S(C)(=O)=O + hydrogen atom ([H])  4.212
C-H   [CH2]S(=O)(=O)C(CCC(C)=O)=NC + hydrogen atom ([H])  4.560

## CC(C)C1(S)CCCC1S(C)(=O)=O

bond  radicals formed                                      bond dissociation enthalpy (eV)
C-S   CC(C)C1(S)[CH]CCC1 + C[S](=O)=O                      2.868
C-S   CC(C)[C]1CCCC1S(C)(=O)=O + sulfanyl radical ([SH])   2.880
C-S   CC(C)C1(S)CCCC1[S](=O)=O + methyl radical ([CH3])    2.980
C-C   isopropyl radical (C[CH]C) + CS(=O)(=O)C1CCC[C]1S    3.196
C-C   methyl radical ([CH3]) + C[CH]C1(S)CCCC1S(C)(=O)=O   3.690
S-H   CC(C)C1([S])CCCC1S(C)(=O)=O + hydrogen atom ([H])    3.781
C-H   CC(C)C1(S)CCC[C]1S(C)(=O)=O + hydrogen atom ([H])    3.918
C-H   C[C](C)C1(S)CCCC1S(C)(=O)=O + hydrogen atom ([H])    4.100
C-H   CC(C)C1(S)CC[CH]C1S(C)(=O)=O + hydrogen atom ([H])   4.161
C-H   CC(C)C1(S)C[CH]CC1S(C)(=O)=O + hydrogen atom ([H])   4.193
C-H   CC(C)C1(S)[CH]CCC1S(C)(=O)=O + hydrogen atom ([H])   4.196
C-H   [CH2]C(C)C1(S)CCCC1S(C)(=O)=O + hydrogen atom ([H])  4.412
C-H   [CH2]S(=O)(=O)C1CCCC1(S)C(C)C + hydrogen atom ([H])  4.535

## CP(C)CC(N)(O)O

bond  radicals formed                           bond dissociation enthalpy (eV)
C-P   C[P]C + [CH2]C(N)(O)O                     3.267
C-P   methyl radical ([CH3]) + C[P]CC(N)(O)O    3.277
C-C   [CH2]P(C)C + N[C](O)O                     3.643
C-N   CP(C)C[C](O)O + amino radical ([NH2])     3.958
C-H   [CH2]P(C)CC(N)(O)O + hydrogen atom ([H])  4.217
C-H   CP(C)[CH]C(N)(O)O + hydrogen atom ([H])   4.231
C-O   CP(C)C[C](N)O + hydroxyl radical ([OH])   4.385
N-H   CP(C)CC([NH])(O)O + hydrogen atom ([H])   4.520
O-H   CP(C)CC(N)([O])O + hydrogen atom ([H])    4.653